# Computed bonds broken and formed (isolated molecules, 298.15 K, bond dissociation enthalpies in kJ/mol, ±2 kJ/mol)

CCNC(=O)CC=O + O → O=CCC(=O)NCCO + [H][H]
Broken: C-H in CCNC(=O)CC=O 428.9, O-H in O 496.4
Formed: C-O in O=CCC(=O)NCCO 406.2, H-H in [H][H] 435.4
ΔH = 925.3 - 841.6 = 83.7 kJ/mol